## Calculated conformers (isolated molecules, atoms numbered as in the SMILES, hydrogens last, ±0.1 kcal/mol)

### C(=N/c1cccc2nsnc12)/c1ncc[nH]1

conformer: shape, energy above the lowest (kcal/mol)
1: C1-N2-C3-C4 -105°; N2-C1-C12-N13 -174°, 0.00
2: C1-N2-C3-C4 120°; N2-C1-C12-N13 -8°, 2.65

### C(=N\c1cccc2nsnc12)/c1ncc[nH]1

1: C1-N2-C3-C4 168°; N2-C1-C12-N13 179°, 0.00
2: C1-N2-C3-C4 160°; N2-C1-C12-N13 -1°, 6.54